# Calculated isomers (isolated molecules, 298.15 K)

## C8H9N3O (±0.5 kcal/mol)

isomer	enthalpy above the lowest of these (kcal/mol)
C=Cc1ncc(NC(C)=O)cn1	0.0
NC(=O)c1cnc(C2CC2)nc1	1.8
COc1ccc2n[nH]nc2c1C	23.1
CC(C)c1nccc2nonc12	53.1

## C9H11F3O (±0.2 kcal/mol)

isomer	enthalpy above the lowest of these (kcal/mol)
CC(=O)C/C=C(\C1CC1)C(F)(F)F	0.0
CC(=O)C/C=C(/C1CC1)C(F)(F)F	0.5

## C18H24N4O2 (±1 kcal/mol)

isomer	enthalpy above the lowest of these (kcal/mol)
C[C@H]1c2cnc(C#N)cc2C[C@]1(CCO)NC(=O)[C@H]1CCC[C@@H]1N	0.0
COc1ncnc2c(O)c([C@H](C)N3C[C@H]4CCCC[C@@H]4C3)cnc12	9.2
CCOc1ccc(C)cc1[C@H](C)c1nc(C(N)=O)ncc1N(C)C	11.6
COC(=O)N(CC1CCCCC1)c1cc(N)c2c(C)nncc2c1	12.4
CCOc1ccnc(O[C@H](NCc2ccccc2)[C@H]2CCCN2)n1	16.5
CCO[C@H]1CC[C@@H]2c3[nH]ncc3CC[C@H]2[C@H](C(=O)c2c[nH]cn2)C1	22.7
Cc1c(NC[C@](C)(CCO)c2cnncn2)ccc2c1CCOC2	50.2
c1ccc(COCN2COCC[C@H]3CCCc4[nH]nnc4[C@H]32)cc1	55.5

## C11H12 (±0.2 kcal/mol)

isomer	enthalpy above the lowest of these (kcal/mol)
C#CC[C@@H]1C=C[C@@H](C=C)C=C1	0.0
C#CC[C@@H]1C=C[C@H](C=C)C=C1	0.0

## C14H13N (±0.2 kcal/mol)

isomer	enthalpy above the lowest of these (kcal/mol)
C=C(/C=C/C1CC1)c1ccc(C#N)cc1	0.0
C=C(/C=C\C1CC1)c1ccc(C#N)cc1	2.1

## C14H17F (±0.7 kcal/mol)

isomer	enthalpy above the lowest of these (kcal/mol)
Fc1ccc([C@H]2C[C@@H]3CCC[C@H]2C3)cc1	0.0
CC[C@H]1C=CCC[C@@H]1c1ccc(F)cc1	10.0
FC[C@H]1C=CCC[C@@H]1Cc1ccccc1	11.7
C=C(C)[C@H]1CC[C@H](c2ccc(F)cc2)C1	14.7
C=CC[C@H]1CC[C@@H](c2ccc(F)cc2)C1	17.4
C=C[C@H](CF)C[C@@H](C=C)c1ccccc1	33.3